# Conformers (calculated, gas phase, atoms numbered as in the SMILES, hydrogens last, ±0.4 kJ/mol)

## O=[N+]([O-])N1CC[C@@H](F)C1

conformer: shape; relative energy (kJ/mol)
- 1: O1-N2-N4-C5 19°; 0.00
- 2: O1-N2-N4-C5 164°; 7.70

## O=[N+]([O-])N1CC[C@@H](O)C1

conformer: shape | relative energy (kJ/mol)
- 1: O1-N2-N4-C5 19°; C6-C7-O8-H15 175° | 0.00
- 2: O1-N2-N4-C5 -17°; C6-C7-O8-H15 -170° | 5.84
- 3: O1-N2-N4-C5 -166°; C6-C7-O8-H15 58° | 6.46
- 4: O1-N2-N4-C5 -140°; C6-C7-O8-H15 79°; hydrogen bond O8-H···O1 2.28 Å | 16.29

## O=[N+]([O-])N1CC[C@@H](S)C1

- 1: O1-N2-N4-C5 164°; C6-C7-S8-H15 59° | 0.00
- 2: O1-N2-N4-C5 -18°; C6-C7-S8-H15 -173° | 0.74
- 3: O1-N2-N4-C5 158°; C6-C7-S8-H15 67° | 0.97
- 4: O1-N2-N4-C5 165°; C6-C7-S8-H15 -71° | 2.22
- 5: O1-N2-N4-C5 161°; C6-C7-S8-H15 170° | 2.62

## O[C@@H]1CCN(C(F)(F)F)C1

- 1: H11-O1-C2-C3 66°; C4-N5-C6-F7 64° | 0.00
- 2: H11-O1-C2-C3 76°; C4-N5-C6-F7 53° | 1.92
- 3: H11-O1-C2-C3 170°; C4-N5-C6-F7 173° | 2.10
- 4: H11-O1-C2-C3 -64°; C4-N5-C6-F7 -65° | 2.90

## O[C@@H]1CCN(Cc2ccccc2)C1

- 1: H14-O1-C2-C3 65°; C4-N5-C6-C7 -64°; N5-C6-C7-C8 119° | 0.00
- 2: H14-O1-C2-C3 67°; C4-N5-C6-C7 -176°; N5-C6-C7-C8 63° | 0.26
- 3: H14-O1-C2-C3 66°; C4-N5-C6-C7 63°; N5-C6-C7-C8 88° | 4.05
- 4: H14-O1-C2-C3 -70°; C4-N5-C6-C7 65°; N5-C6-C7-C8 -122° | 7.00

## O[C@@H]1CCN(O)C1

- 1: H8-O1-C2-C3 65°; C4-N5-O6-H14 130°; hydrogen bond O1-H···O6 2.11 Å | 0.00
- 2: H8-O1-C2-C3 64°; C4-N5-O6-H14 -125° | 4.33
- 3: H8-O1-C2-C3 -73°; C4-N5-O6-H14 123° | 10.12
- 4: H8-O1-C2-C3 178°; C4-N5-O6-H14 123° | 10.74
- 5: H8-O1-C2-C3 176°; C4-N5-O6-H14 -66°; hydrogen bond O6-H···O1 2.01 Å | 14.79